Conformers (computed, isolated molecules, atoms numbered as in the SMILES, hydrogens last, ±0.1 kcal/mol)

Nc1ccc([C@H]2N[C@@H]2[C@@H]2CO2)cc1

conformer: shape, ΔE (kcal/mol)
1: H14-N1-C2-C3 -27°; C4-C5-C6-N7 -16°; N7-C8-C9-C10 43°, 0.00
2: H14-N1-C2-C3 28°; C4-C5-C6-N7 168°; N7-C8-C9-C10 162°, 1.88
3: H14-N1-C2-C3 157°; C4-C5-C6-N7 -37°; N7-C8-C9-C10 -47°, 3.39
4: H14-N1-C2-C3 -26°; C4-C5-C6-N7 54°; N7-C8-C9-C10 -85°, 3.72

Nc1ccc([C@H]2N[C@H]2CO)cc1

1: H13-N1-C2-C3 156°; C4-C5-C6-N7 -171°; N7-C8-C9-O10 148°; C8-C9-O10-H22 -66°, 0.00
2: H13-N1-C2-C3 -156°; C4-C5-C6-N7 7°; N7-C8-C9-O10 -67°; C8-C9-O10-H22 56°, 0.07
3: H13-N1-C2-C3 -157°; C4-C5-C6-N7 -141°; N7-C8-C9-O10 25°; C8-C9-O10-H22 71°; hydrogen bond N7-H···O10 2.30 Å, 2.11
4: H13-N1-C2-C3 -156°; C4-C5-C6-N7 -173°; N7-C8-C9-O10 -89°; C8-C9-O10-H22 174°, 2.16

Nc1ccc([C@H]2N[C@@H]2CO)cc1

1: H13-N1-C2-C3 -157°; C4-C5-C6-N7 -122°; N7-C8-C9-O10 -33°; C8-C9-O10-H22 41°; hydrogen bond O10-H···N7 2.16 Å, 0.00
2: H13-N1-C2-C3 -157°; C4-C5-C6-N7 58°; N7-C8-C9-O10 69°; C8-C9-O10-H22 -54°, 0.86
3: H13-N1-C2-C3 28°; C4-C5-C6-N7 -14°; N7-C8-C9-O10 -40°; C8-C9-O10-H22 171°, 0.89
4: H13-N1-C2-C3 -156°; C4-C5-C6-N7 -106°; N7-C8-C9-O10 -158°; C8-C9-O10-H22 60°, 2.10
5: H13-N1-C2-C3 156°; C4-C5-C6-N7 58°; N7-C8-C9-O10 -157°; C8-C9-O10-H22 -176°, 2.65

Nc1ccc([C@H]2N[C@H]2Cc2ccccc2)cc1

1: H18-N1-C2-C3 26°; C4-C5-C6-N7 2°; N7-C8-C9-C10 160°; C8-C9-C10-C11 -101°, 0.00
2: H18-N1-C2-C3 -27°; C4-C5-C6-N7 -174°; N7-C8-C9-C10 163°; C8-C9-C10-C11 -101°, 0.04
3: H18-N1-C2-C3 157°; C4-C5-C6-N7 -178°; N7-C8-C9-C10 161°; C8-C9-C10-C11 -99°, 0.12
4: H18-N1-C2-C3 -157°; C4-C5-C6-N7 -148°; N7-C8-C9-C10 12°; C8-C9-C10-C11 -69°, 0.88
5: H18-N1-C2-C3 -157°; C4-C5-C6-N7 -149°; N7-C8-C9-C10 166°; C8-C9-C10-C11 -7°, 1.14